Geometry and vibrations, calculated (isolated molecules, Å, at the energy minimum)

CO[C@@H]1CCN[C@@H](S)[C@]1(F)B(O)O, C6H13BFNO3S

Harmonic vibrations (cm^-1): 51, 74, 80, 108, 144, 163, 184, 224, 228, 235, 279, 294, 308, 343, 358, 375, 470, 474, 549, 587, 593, 633, 668, 699, 712, 803, 826, 880, 910, 929, 952, 996, 1026, 1036, 1077, 1090, 1101, 1130, 1143, 1156, 1171, 1188, 1223, 1235, 1251, 1298, 1345, 1368, 1374, 1385, 1396, 1403, 1474, 1481, 1490, 1494, 1497, 1506, 1517, 2713, 3008, 3018, 3050, 3052, 3069, 3086, 3094, 3108, 3148, 3506, 3780, 3864
Zero-point energy: 547.2 kJ/mol
Entropy at 298.15 K (vibrations below 60 cm^-1 counted as 60): 486.4 J/(mol K)
Rotational constants (GHz): 0.853, 0.689, 0.491

26
CO[C@@H]1CCN[C@@H](S)[C@]1(F)B(O)O
B -0.121 0.356 -2.297
C 0.167 -0.912 -0.016
H -0.892 1.594 0.146
N 0.810 1.603 1.324
C -1.792 -2.199 0.348
C 0.526 0.344 -0.826
H 0.486 -1.793 -0.584
C 0.830 -0.889 1.355
O -1.256 -0.913 0.094
H 1.015 0.453 3.042
S 0.673 3.060 -0.930
H -0.582 0.425 2.309
H 1.577 0.709 -3.131
H -1.844 -0.127 -1.643
H 0.518 -1.760 1.935
H 1.910 -0.965 1.215
O -1.441 0.128 -2.481
C 0.191 1.586 0.013
H -1.561 -2.882 -0.473
H 1.813 1.684 1.200
H -1.408 -2.616 1.280
H 0.168 3.926 -0.046
F 1.934 0.307 -0.972
C 0.487 0.401 2.091
O 0.662 0.564 -3.381
H -2.869 -2.083 0.430

CO[C@@H]1CCN[C@H](S)[C@@]1(F)B(O)O, C6H13BFNO3S

Harmonic vibrations (cm^-1): 53, 73, 79, 103, 145, 156, 161, 213, 237, 262, 294, 302, 329, 337, 364, 390, 421, 483, 523, 540, 564, 598, 622, 670, 724, 748, 833, 886, 929, 956, 969, 1013, 1026, 1041, 1051, 1090, 1111, 1135, 1150, 1165, 1184, 1206, 1213, 1234, 1262, 1312, 1328, 1345, 1387, 1400, 1404, 1420, 1461, 1475, 1481, 1489, 1503, 1511, 1518, 2705, 2938, 2962, 2972, 3002, 3059, 3068, 3096, 3118, 3142, 3545, 3849, 3854
Zero-point energy: 545.4 kJ/mol
Entropy at 298.15 K (vibrations below 60 cm^-1 counted as 60): 488.5 J/(mol K)
Rotational constants (GHz): 0.867, 0.671, 0.462

26
CO[C@@H]1CCN[C@H](S)[C@@]1(F)B(O)O
H -2.454 2.054 1.253
H 0.706 -0.832 -1.878
H 2.318 -2.641 0.280
H 2.722 2.113 -1.384
C -1.599 -1.594 -0.641
H -1.252 3.252 1.761
H -1.514 -0.963 1.417
C -0.538 0.485 0.179
S 2.364 -2.209 -0.986
H -2.623 -0.021 0.407
H -0.248 -3.020 -1.250
C -1.653 -0.517 0.433
H -0.680 0.939 -0.814
C 0.821 -0.202 0.144
H 2.765 0.612 1.624
N -0.292 -2.241 -0.608
H -1.484 2.913 0.032
O 2.920 1.128 0.828
H -1.814 -1.137 -1.620
H -2.358 -2.352 -0.456
O 1.990 1.497 -1.310
C 0.791 -1.321 -0.896
B 1.984 0.858 -0.110
F 1.044 -0.785 1.408
O -0.447 1.509 1.148
C -1.470 2.475 1.035

CCC(=O)/C=C/CO, C6H10O2

Harmonic vibrations (cm^-1): 53, 68, 116, 144, 215, 225, 231, 292, 304, 401, 538, 590, 694, 755, 833, 901, 920, 982, 1018, 1026, 1060, 1093, 1133, 1151, 1216, 1284, 1290, 1319, 1384, 1396, 1419, 1423, 1462, 1493, 1501, 1508, 1693, 1758, 3011, 3026, 3056, 3060, 3079, 3134, 3138, 3159, 3179, 3838
Zero-point energy: 398.2 kJ/mol
Entropy at 298.15 K (vibrations below 60 cm^-1 counted as 60): 401.7 J/(mol K)
Rotational constants (GHz): 5.839, 0.835, 0.742

18
CCC(=O)/C=C/CO
H -0.205 1.270 -1.943
H -2.963 -1.597 1.192
H 1.356 -0.293 0.164
O -1.842 0.423 -0.269
H -2.766 -0.215 2.250
H 3.153 1.173 -0.552
C -0.848 -0.074 0.222
C 1.994 1.149 -2.103
O 3.113 0.687 -1.377
C -0.916 -0.968 1.438
C 0.510 0.154 -0.341
C -2.325 -1.166 1.960
C 0.677 0.863 -1.459
H -0.263 -0.534 2.200
H -0.451 -1.920 1.167
H 2.035 0.651 -3.073
H 2.067 2.224 -2.301
H -2.325 -1.827 2.824

CCC(=O)/C=C\CO, C6H10O2

Harmonic vibrations (cm^-1): 44, 76, 139, 156, 203, 229, 304, 349, 400, 517, 592, 621, 698, 745, 823, 872, 917, 1004, 1009, 1046, 1071, 1091, 1096, 1156, 1226, 1267, 1286, 1377, 1390, 1423, 1441, 1460, 1462, 1502, 1506, 1508, 1663, 1736, 3019, 3029, 3058, 3064, 3113, 3136, 3140, 3156, 3177, 3739
Zero-point energy: 400.9 kJ/mol
Entropy at 298.15 K (vibrations below 60 cm^-1 counted as 60): 390.6 J/(mol K)
Rotational constants (GHz): 4.572, 1.138, 0.960

18
CCC(=O)/C=C\CO
C -0.855 0.455 0.859
H 1.663 -2.420 -0.809
C 0.608 -2.667 -0.910
H 0.190 1.961 -1.433
O 0.024 2.818 -1.022
C 0.348 2.630 0.340
H 0.484 -3.733 -0.736
H -1.256 2.245 1.826
H 1.346 2.194 0.445
H 0.319 -2.446 -1.935
C -0.227 -1.868 0.071
O 0.585 0.103 -0.996
H -1.592 -0.065 1.458
H 0.364 3.619 0.792
H -1.290 -2.112 -0.017
C -0.650 1.764 1.067
C -0.101 -0.375 -0.107
H 0.038 -2.101 1.106

c1n[nH]c(CCCN2CC[C@@H]3CCCC[C@H]3C2)n1, C14H24N4

Harmonic vibrations (cm^-1): 23, 37, 56, 71, 98, 126, 153, 205, 215, 261, 283, 306, 324, 342, 350, 361, 390, 423, 437, 468, 498, 522, 547, 566, 598, 659, 690, 739, 778, 802, 843, 860, 866, 892, 901, 903, 914, 934, 954, 971, 978, 997, 1009, 1033, 1044, 1061, 1068, 1075, 1087, 1106, 1130, 1130, 1136, 1147, 1158, 1175, 1202, 1206, 1207, 1214, 1241, 1256, 1271, 1286, 1289, 1300, 1305, 1311, 1315, 1328, 1339, 1349, 1370, 1375, 1378, 1382, 1386, 1390, 1392, 1405, 1410, 1418, 1431, 1436, 1477, 1484, 1488, 1492, 1492, 1495, 1498, 1500, 1506, 1512, 1525, 1595, 2890, 2901, 2924, 2965, 2992, 3009, 3012, 3017, 3021, 3030, 3039, 3040, 3049, 3054, 3059, 3062, 3073, 3077, 3078, 3087, 3102, 3111, 3269, 3677
Zero-point energy: 995.9 kJ/mol
Entropy at 298.15 K (vibrations below 60 cm^-1 counted as 60): 529.8 J/(mol K)
Rotational constants (GHz): 0.716, 0.279, 0.240

42
c1n[nH]c(CCCN2CC[C@@H]3CCCC[C@H]3C2)n1
N -2.408 -0.306 -2.779
H 3.594 0.096 -1.191
H 2.876 -2.293 1.657
H -2.201 -2.487 -0.522
H 0.151 1.548 1.897
H 0.563 -0.286 -1.588
H 1.412 -0.966 3.144
C -3.368 1.344 -0.318
N -2.182 -1.933 -1.358
H -2.624 0.985 1.652
C 1.061 -0.248 1.138
H 2.709 -1.366 -0.786
H 2.287 0.501 2.732
H 4.811 -1.258 0.527
H -0.035 2.452 -0.368
H -4.249 1.850 0.081
H 4.361 0.320 1.149
H 2.177 1.396 0.371
H -3.823 -0.693 0.250
H -0.734 0.065 2.283
C -2.264 1.441 0.726
H -1.052 -1.230 -4.166
N -1.374 -2.282 -2.386
C 3.047 -0.404 -0.388
C -1.554 -1.271 -3.215
H 3.849 -1.417 2.827
C 0.884 0.671 -1.168
H -4.721 -0.110 -1.144
H 1.395 1.223 -1.960
H -2.061 2.502 0.950
C 3.958 -0.640 0.812
C -0.170 0.568 1.495
C 3.196 -1.292 1.962
C 1.967 -0.471 2.343
N -1.047 0.743 0.344
C 1.827 0.422 -0.001
C -0.341 1.450 -0.721
C -3.742 -0.098 -0.663
H -1.017 1.586 -1.563
H 0.715 -1.224 0.773
C -2.779 -0.754 -1.591
H -3.095 1.867 -1.235

COC(C[SiH3])(OC)P(C)C, C6H17O2PSi

Harmonic vibrations (cm^-1): 62, 93, 106, 115, 140, 151, 162, 195, 201, 220, 230, 242, 274, 278, 294, 317, 377, 412, 417, 511, 538, 648, 678, 701, 723, 783, 822, 844, 877, 902, 945, 959, 971, 973, 978, 988, 1090, 1104, 1160, 1178, 1184, 1198, 1220, 1248, 1259, 1310, 1327, 1443, 1463, 1466, 1473, 1475, 1479, 1490, 1504, 1506, 1519, 1524, 2236, 2252, 2279, 3018, 3028, 3034, 3040, 3042, 3090, 3098, 3101, 3121, 3127, 3137, 3141, 3142, 3150
Zero-point energy: 584.9 kJ/mol
Entropy at 298.15 K (vibrations below 60 cm^-1 counted as 60): 493.4 J/(mol K)
Rotational constants (GHz): 1.032, 0.858, 0.693

27
COC(C[SiH3])(OC)P(C)C
O -0.268 0.663 1.267
H 1.406 -2.792 -1.423
H 2.080 1.524 0.895
H -1.492 -1.509 0.439
H -2.352 -0.543 -1.551
H 0.951 2.741 -1.017
P -0.198 0.610 -1.412
C -0.083 2.406 -1.033
C -0.411 -1.592 0.319
C -2.030 0.475 -1.345
H -2.418 0.799 -0.379
C 2.428 0.698 0.273
H -0.593 2.934 -1.840
H 2.486 1.022 -0.768
C 0.207 -0.197 0.253
H 0.880 -0.203 2.770
H 3.417 0.388 0.600
C -0.126 0.178 2.594
H -0.852 -0.606 2.813
H -0.463 -4.109 -0.686
H -0.313 1.026 3.246
H -2.438 1.117 -2.126
H -0.022 -2.078 1.218
H -0.559 2.645 -0.084
H -0.795 -2.400 -2.319
O 1.591 -0.435 0.407
Si -0.031 -2.759 -1.108